Vibrations of CP(C)[C@@H](CO)c1cccc(/N=N/[C@H]2CO[C@@H](F)C[C@H]2N)c1, C15H23FN3O2P (calculated, gas phase, harmonic)

Vibrational wavenumbers, cm⁻¹: 9, 19, 24, 42, 65, 81, 84, 92, 125, 153, 160, 188, 201, 209, 228, 239, 242, 256, 257, 267, 277, 292, 303, 313, 324, 348, 389, 425, 433, 450, 471, 487, 517, 557, 602, 630, 631, 658, 695, 713, 719, 731, 736, 770, 815, 834, 866, 883, 887, 911, 914, 917, 930, 949, 964, 973, 987, 995, 1003, 1017, 1030, 1066, 1072, 1087, 1093, 1118, 1124, 1145, 1153, 1161, 1168, 1182, 1202, 1215, 1224, 1247, 1256, 1288, 1294, 1304, 1312, 1315, 1327, 1329, 1344, 1347, 1368, 1379, 1390, 1410, 1431, 1434, 1447, 1464, 1468, 1471, 1478, 1484, 1486, 1501, 1515, 1519, 1568, 1633, 1647, 1662, 2985, 2990, 3007, 3024, 3024, 3029, 3029, 3038, 3055, 3064, 3110, 3112, 3119, 3125, 3125, 3148, 3171, 3193, 3208, 3232, 3488, 3575, 3849
Zero-point energy: 981.6 kJ/mol
Entropy at 298.15 K (vibrations below 60 cm^-1 counted as 60): 660.3 J/(mol K)
Rotational constants (GHz): 0.383, 0.151, 0.132